Bonds broken and formed, computed (gas phase, 298.15 K, bond dissociation enthalpies in kJ/mol, ±2 kJ/mol)

C=CC(CF)OC(C)=O + CCl (chloromethane) -> C=CC(CF)OC(=O)CC + Cl (hydrogen chloride)
Broken: C-H in C=CC(CF)OC(C)=O 412.4, C-Cl in CCl (chloromethane) 349.7
Formed: C-C in C=CC(CF)OC(=O)CC 362.1, H-Cl in Cl (hydrogen chloride) 431.1
ΔH = 762.1 - 793.2 = -31.1 kJ/mol

O=C1CC(Cl)CCN1F + CCl (chloromethane) -> C (methane) + O=C1CC(Cl)C(Cl)CN1F
Broken: H-C in O=C1CC(Cl)CCN1F 419.3, C-Cl in CCl (chloromethane) 349.7
Formed: H-C in C (methane) 438.0, C-Cl in O=C1CC(Cl)C(Cl)CN1F 345.3
ΔH = 769.0 - 783.3 = -14.3 kJ/mol

CC=CCOC + Cl (hydrogen chloride) -> CCl (chloromethane) + CC=CCO
Broken: C-O in CC=CCOC 350.2, Cl-H in Cl (hydrogen chloride) 431.1
Formed: C-Cl in CCl (chloromethane) 349.7, O-H in CC=CCO 442.0
ΔH = 781.3 - 791.7 = -10.4 kJ/mol

O=C1CC(=O)N(C2CCC2)C(=O)N1 + OO (hydrogen peroxide) -> OC1CCC1 (hydroxycyclobutane) + O=C1CC(=O)N(O)C(=O)N1
Broken: C-N in O=C1CC(=O)N(C2CCC2)C(=O)N1 446.6, O-O in OO (hydrogen peroxide) 209.5
Formed: C-O in OC1CCC1 (hydroxycyclobutane) 408.9, N-O in O=C1CC(=O)N(O)C(=O)N1 317.8
ΔH = 656.1 - 726.7 = -70.6 kJ/mol